Deprotonation enthalpies, computed (isolated molecules, 298.15 K, machine-learned potential, ±2 kJ/mol)

CC#CC(CC=O)CS(C)(=O)=O

| ion formed | atom | deprotonation enthalpy (kJ/mol) |
| --- | --- | --- |
| CC#CC([CH-]C=O)CS(C)(=O)=O | C | 1451 |
| CC#CC([CH-]S(C)(=O)=O)CC=O | C | 1502 |
| [CH2-]S(=O)(=O)CC(C#CC)CC=O | C | 1510 |

CSCCN

| ion formed | atom | deprotonation enthalpy (kJ/mol) |
| --- | --- | --- |
| CSCC[NH-] | N | 1638 |

NCC(Cl)CC1CCC1

| ion formed | atom | deprotonation enthalpy (kJ/mol) |
| --- | --- | --- |
| [NH-]CC(Cl)CC1CCC1 | N | 1608 |

CC(=O)NN1CC(C(=O)O)CC1=O

| ion formed | atom | deprotonation enthalpy (kJ/mol) |
| --- | --- | --- |
| CC(=O)[N-]N1CC(C(=O)O)CC1=O | N | 1373 |
| CC(=O)NN1CC(C(=O)[O-])CC1=O | O | 1384 |
| CC(=O)NN1C[C-](C(=O)O)CC1=O | C | 1471 |
| CC(=O)NN1CC(C(=O)O)[CH-]C1=O | C | 1484 |
| [CH2-]C(=O)NN1CC(C(=O)O)CC1=O | C | 1521 |

BrC1CNCCO1

| ion formed | atom | deprotonation enthalpy (kJ/mol) |
| --- | --- | --- |
| BrC1C[N-]CCO1 | N | 1580 |

CCCNC(=O)NCC(C)(C)C

| ion formed | atom | deprotonation enthalpy (kJ/mol) |
| --- | --- | --- |
| CCCNC(=O)[N-]CC(C)(C)C | N | 1499 |
| CCC[N-]C(=O)NCC(C)(C)C | N | 1503 |

NCCNC(=O)C(N)Cl

| ion formed | atom | deprotonation enthalpy (kJ/mol) |
| --- | --- | --- |
| NCC[N-]C(=O)C(N)Cl | N | 1456 |
| NCCNC(=O)[C-](N)Cl | C | 1541 |

CC(C)(C)CC(O)COP(=O)(O)O

| ion formed | atom | deprotonation enthalpy (kJ/mol) |
| --- | --- | --- |
| CC(C)(C)CC(O)COP(=O)([O-])O | O | 1349 |